# Computed reaction enthalpies from bond strengths (isolated molecules, 298.15 K, bond dissociation enthalpies in kcal/mol, ±0.6 kcal/mol)

CCN(C)C(=O)CCO + O -> CCO + CNC(=O)CCO: ΔH 7.2 kcal/mol
  broken: C-N in CCN(C)C(=O)CCO 90.3, O-H in O 118.6
  formed: C-O in CCO 93.9, N-H in CNC(=O)CCO 107.8

CCN(C)C(=O)CCc1ccccc1 + C -> CCN(C)C(C)=O + CCc1ccccc1: ΔH 4.1 kcal/mol
  broken: C-C in CCN(C)C(=O)CCc1ccccc1 87.0, C-H in C 104.7
  formed: C-C in CCN(C)C(C)=O 85.8, C-H in CCc1ccccc1 101.8